Computed electron affinities of radicals (isolated molecules, 298.15 K, machine-learned potential, ±0.5 kcal/mol)

radical	anion	electron affinity (kcal/mol)
COC[N]S(=O)(=O)CBr	COC[N-]S(=O)(=O)CBr	82.7
COCNS(=O)(=O)[CH]Br	COCNS(=O)(=O)[CH-]Br	58.9
COc1ccc(C(O)C=C[O])cc1	COc1ccc(C(O)C=C[O-])cc1	55.4
CCC1=Cc2cccc([N+](=O)[O-])c2[N]1	CCc1cc2cccc([N+](=O)[O-])c2[n-]1	70.7
[CH2]S(=O)(=O)c1onnc1Cl	[CH2-]S(=O)(=O)c1onnc1Cl	75.3
O=C([CH]S)NCO	O=C([CH-]S)NCO	44.0
O=C(C[S])NCO	O=C(C[S-])NCO	64.2
O=C(CS)[N]CO	O=C(CS)[N-]CO	77.3
[O]CNC(=O)CS	O=C(CS)NC[O-]	63.3
[CH2]C(=O)CNS(=O)(=O)c1cccc(N(C)C)c1	[CH2-]C(=O)CNS(=O)(=O)c1cccc(N(C)C)c1	65.3
CC(=O)[CH]NS(=O)(=O)c1cccc(N(C)C)c1	CC(=O)[CH-]NS(=O)(=O)c1cccc(N(C)C)c1	53.1
CC(=O)C[N]S(=O)(=O)c1cccc(N(C)C)c1	CC(=O)C[N-]S(=O)(=O)c1cccc(N(C)C)c1	75.6
C=C(C)CC([NH])(O)CCO	C=C(C)CC([NH-])(O)CCO	50.0
C=C(C)CC(N)([O])CCO	C=C(C)CC(N)([O-])CCO	64.3
C=C(C)CC(N)(O)CC[O]	C=C(C)CC(N)(O)CC[O-]	63.7